Conformers (calculated, gas phase, atoms numbered as in the SMILES, hydrogens last, ±0.1 kcal/mol)

**Cl[C@@H]1CCC[C@@H]2C[C@@H](Cl)C[C@@H]3OCN[C@]23CC1**

conformer	shape	relative energy (kcal/mol)
1	C5 on C6 equatorial; Cl9 on C8 axial; O12 on C11 equatorial; N14 on C15 axial; C16 on C15 equatorial	0.00
2	differs in other angles	0.17
3	differs in other angles	1.48
4	C5 on C6 equatorial; Cl9 on C8 axial; O12 on C11 equatorial; N14 on C15 axial; C16 on C15 equatorial	1.51
5	differs in other angles	2.69

**Cl[C@@H]1CCC[C@@H]2C[C@@H](Cl)C[C@H]3OCN[C@@]23CC1**

conformer	shape	relative energy (kcal/mol)
1	C5 on C6 axial; Cl9 on C8 equatorial; O12 on C11 equatorial; N14 on C15 axial; C16 on C15 equatorial	0.00
2	differs in other angles	0.88
3	C5 on C6 equatorial; Cl9 on C8 axial; O12 on C11 axial; N14 on C15 equatorial; C16 on C15 axial	1.75
4	differs in other angles	2.38
5	differs in other angles	6.72

**Cl[C@@H]1CCC[C@@H]2C[C@@H](Cl)C[C@H]3OCN[C@]23CC1**

conformer	shape	relative energy (kcal/mol)
1	differs in other angles	0.00
2	differs in other angles	2.13
3	differs in other angles	4.17